Enthalpies of isomers (calculated, isolated molecules, 298.15 K, from a machine-learned potential, ±1.2 kJ/mol)

C13H16BN5O3

isomer,enthalpy above the lowest of these (kJ/mol)
OB(O)[C@@H]1OCC[C@]1(Cn1cncn1)/N=N/c1ccccc1,0.0
OB(O)[C@@H]1OCC[C@@]1(Cn1cncn1)/N=N/c1ccccc1,12.3

C13H11F

isomer,enthalpy above the lowest of these (kJ/mol)
C#C[C@@H]1C[C@H]1/C=C/c1ccc(F)cc1,0.0
C#C[C@@H]1C[C@@H]1/C=C/c1ccc(F)cc1,0.4
C#C[C@@H]1C[C@H]1/C=C\c1ccc(F)cc1,4.2
C#C[C@@H]1C[C@@H]1/C=C\c1ccc(F)cc1,7.0